**Computed conformers (gas phase, atoms numbered as in the SMILES, hydrogens last, ±0.4 kJ/mol)**

CO[C@@H]1c2nc[nH]c2N[C@@H]2OCCCS[C@H]21:

{"conformer": "1", "shape": "C1-O2-C3-C4 -84°", "energy_above_the_lowest_kj_per_mol": 0.00}
{"conformer": "2", "shape": "C1-O2-C3-C4 -81°", "energy_above_the_lowest_kj_per_mol": 6.03}
{"conformer": "3", "shape": "C1-O2-C3-C4 59°", "energy_above_the_lowest_kj_per_mol": 6.92}
{"conformer": "4", "shape": "C1-O2-C3-C4 -81°", "energy_above_the_lowest_kj_per_mol": 7.14}
{"conformer": "5", "shape": "C1-O2-C3-C4 -83°", "energy_above_the_lowest_kj_per_mol": 13.08}

CO[C@@H]1c2nc[nH]c2N[C@H]2OCCCS[C@@H]12:

{"conformer": "1", "shape": "C1-O2-C3-C4 -67°", "energy_above_the_lowest_kj_per_mol": 0.00}
{"conformer": "2", "shape": "C1-O2-C3-C4 -82°", "energy_above_the_lowest_kj_per_mol": 10.62}
{"conformer": "3", "shape": "C1-O2-C3-C4 -84°", "energy_above_the_lowest_kj_per_mol": 12.84}
{"conformer": "4", "shape": "C1-O2-C3-C4 -82°", "energy_above_the_lowest_kj_per_mol": 14.17}
{"conformer": "5", "shape": "C1-O2-C3-C4 60°", "energy_above_the_lowest_kj_per_mol": 17.04}